# Geometry (calculated, isolated molecules, Å, at the energy minimum)

14
C3H2BF3N2O2S
C -0.768 -1.730 -1.669
O -0.078 -0.772 -1.016
C 0.435 0.873 0.796
O -1.636 -0.600 0.766
F -0.116 -2.026 -2.782
N 2.207 2.320 1.080
H -1.781 -0.122 1.588
F -1.989 -1.326 -1.999
H 2.162 1.082 -0.597
B -0.493 -0.216 0.179
C 1.666 1.388 0.311
N 0.066 1.442 1.948
F -0.881 -2.839 -0.947
S 1.206 2.525 2.341
SMILES: OB(OC(F)(F)F)c1cnsn1

32
C12H16N2O2
C 0.046 0.242 2.240
H 2.110 1.845 4.399
H 0.627 -0.723 -3.166
H -0.298 1.561 3.896
C -1.961 -0.188 -2.321
H -1.440 -2.041 -3.282
C 2.744 0.560 2.798
C 0.564 -1.233 0.259
N -0.128 0.804 -1.061
N -2.207 1.934 -1.011
O -3.124 2.181 -1.773
H 0.846 -2.208 -2.243
C 0.303 -1.263 -2.274
H 3.797 0.677 3.013
C 0.985 -0.417 1.448
C 0.668 -0.427 -1.051
H 3.082 -0.754 1.137
C 2.340 -0.246 1.741
H -1.941 0.074 -0.181
H -1.010 0.119 2.032
H 1.707 -0.105 -1.146
H -3.036 -0.349 -2.317
C 0.446 1.055 3.297
C 1.797 1.216 3.578
C -1.199 -1.510 -2.362
H 1.208 -2.110 0.163
H -0.453 -1.600 0.404
C -1.549 0.570 -1.081
H -1.713 0.419 -3.192
H 0.100 1.378 -0.257
O -1.783 2.688 -0.148
H -1.528 -2.149 -1.539
SMILES: O=[N+]([O-])[C@H]1CCC[C@H](Cc2ccccc2)N1